## Conformers of COC(=O)/C(O)=C\C(=O)CP(C)C, calculated (isolated molecules, atoms numbered as in the SMILES, hydrogens last, ±0.004 eV)

conformer  shape                                                                                                                      energy above the lowest (eV)
1          C1-O2-C3-O4 7°; O2-C3-C5-O6 -154°; C3-C5-O6-H17 -9°; C5-C7-C8-O9 33°; C7-C8-C10-P11 95°; hydrogen bond O6-H···O4 2.05 Å    0.000
2          C1-O2-C3-O4 1°; O2-C3-C5-O6 -173°; C3-C5-O6-H17 -2°; C5-C7-C8-O9 -119°; C7-C8-C10-P11 95°; hydrogen bond O6-H···O4 2.03 Å  0.016
3          C1-O2-C3-O4 1°; O2-C3-C5-O6 177°; C3-C5-O6-H17 0°; C5-C7-C8-O9 114°; C7-C8-C10-P11 149°; hydrogen bond O6-H···O4 2.04 Å    0.028
4          C1-O2-C3-O4 -6°; O2-C3-C5-O6 161°; C3-C5-O6-H17 7°; C5-C7-C8-O9 -40°; C7-C8-C10-P11 78°; hydrogen bond O6-H···O4 2.02 Å    0.032
5          C1-O2-C3-O4 7°; O2-C3-C5-O6 -160°; C3-C5-O6-H17 -7°; C5-C7-C8-O9 52°; C7-C8-C10-P11 96°; hydrogen bond O6-H···O4 2.06 Å    0.058